**Geometry (computed, isolated molecules, Å, at the energy minimum)**

35
C13H20O2
C 0.760 -0.304 -0.376
H 4.374 -1.923 -1.618
C 2.057 -0.572 -1.133
H -4.939 1.000 2.875
C -1.914 1.310 2.971
C -2.866 1.992 0.888
H -4.241 2.190 3.968
C 2.207 -2.019 -1.603
C 3.559 -2.218 -2.278
H 1.023 -1.851 -3.428
C -0.685 1.116 2.344
H -3.711 2.346 0.311
H -0.071 -0.337 -1.095
H -2.006 1.124 4.033
C -0.530 1.354 0.979
H 1.597 1.104 0.996
H 3.633 -1.619 -3.185
O 0.606 -1.334 0.587
H -4.941 2.702 2.431
H 2.893 -0.343 -0.467
H 3.701 -3.264 -2.547
H 1.541 0.114 -2.879
C 1.070 -2.459 -2.520
H -1.544 2.001 -0.798
H -0.128 -1.089 1.159
C -4.358 1.923 2.919
H 2.169 -2.633 -0.702
H 0.167 0.788 2.926
C -3.024 1.746 2.252
C 0.771 1.074 0.282
H 0.964 1.819 -0.490
H 1.226 -3.487 -2.843
O 2.173 0.364 -2.200
H 0.104 -2.410 -2.019
C -1.642 1.798 0.262
SMILES: Cc1ccc(C[C@H](O)[C@H](O)C(C)C)cc1

35
C13H20O2
C 3.258 2.798 -3.520
H 0.787 1.878 -4.191
H 3.180 3.885 -3.527
C 2.442 2.046 -1.255
H 3.391 2.357 -0.838
H 1.669 1.406 0.637
C 2.215 2.191 -2.625
H -0.590 -0.884 4.226
H 0.178 -1.327 -1.653
H -2.428 -3.058 3.276
C -0.784 0.456 -0.030
H 0.324 -0.499 2.774
H 4.261 2.542 -3.181
H 0.044 -2.186 3.216
O -0.501 -1.715 -1.094
C 1.469 1.509 -0.423
O -1.187 -3.127 1.084
C -1.709 -1.215 2.411
C 0.235 1.099 -0.930
C -0.493 -1.031 0.158
C -0.403 -1.193 3.198
H -2.956 -1.605 4.133
C -1.536 -1.754 0.995
H -1.785 0.565 -0.450
C 0.008 1.240 -2.298
H -0.942 0.929 -2.714
H -2.082 -0.191 2.317
C -2.765 -2.032 3.149
H 0.488 -1.155 0.629
C 0.985 1.778 -3.132
H -2.495 -1.654 0.467
H 3.144 2.451 -4.545
H -3.704 -2.052 2.597
H -0.942 -3.397 0.194
H -0.772 0.946 0.945
SMILES: Cc1ccc(C[C@H](O)[C@@H](O)C(C)C)cc1

43
C14H20BrN3O3S2
H 1.100 2.129 -0.998
C 0.318 2.055 -0.240
H 0.122 -1.137 -1.116
H -0.297 0.523 -2.781
N -0.661 1.459 2.505
H -2.782 -3.724 -1.742
C -0.605 -0.396 -0.785
C -0.398 2.837 2.086
S 1.615 -0.156 0.790
H -1.684 -2.489 -2.373
O 1.461 -1.579 0.849
H 0.157 1.078 2.962
C 0.619 2.983 0.946
H 1.616 2.788 1.334
H -1.354 3.261 1.769
H -2.424 -0.792 2.074
C 0.066 0.606 0.209
H -0.609 2.389 -0.714
N 4.513 1.491 -1.374
Br 2.417 -2.143 -2.220
H -0.552 -3.273 1.054
C -2.463 -2.690 -1.617
H 0.606 4.014 0.589
C 3.105 -0.536 -1.593
C -1.079 0.323 -2.025
C -0.900 -3.402 0.034
H -1.265 -4.422 -0.080
H -0.036 -3.273 -0.634
H -0.760 -1.390 1.952
N -1.994 -2.494 -0.259
C -1.756 -1.093 0.023
C -1.000 0.677 1.346
H 3.603 2.068 0.397
O 2.084 0.548 1.951
H -3.306 -2.032 -1.818
O -2.212 0.690 -2.217
C -1.507 -0.744 1.493
C 2.789 0.204 -0.476
H -0.065 3.405 2.953
H -2.673 -0.578 -0.272
H -1.812 1.230 0.853
S 4.369 0.239 -2.430
C 3.636 1.345 -0.405
SMILES: CN(C)[C@H]1C[C@H]2NCCC[C@]2(S(=O)(=O)c2cnsc2Br)[C@@H]1C=O